Effects of one substituent, computed (gas phase, 298.15 K, from a machine-learned potential, ±0.5 kcal/mol)

Bond dissociation enthalpy

substituent: molecule, product, bond dissociation enthalpy (kcal/mol)
- 2-furyl: COC(O)(Cl)Cc1ccco1, CO[C](O)Cl + [CH2]c1ccco1, 75.3
- ethynyl: C#CCC(O)(Cl)OC, C#C[CH2] + CO[C](O)Cl, 78.4
- formyl: COC(O)(Cl)CC=O, CO[C](O)Cl + [CH2]C=O, 84.0
- trimethylsilyl: COC(O)(Cl)C[Si](C)(C)C, CO[C](O)Cl + [CH2][Si](C)(C)C, 87.8
- fluoro: COC(O)(Cl)CF, CO[C](O)Cl + [CH2]F, 89.9
- H: COC(C)(O)Cl, CO[C](O)Cl + [CH3], 90.0

substituent: molecule, product, bond dissociation enthalpy (kcal/mol)
- 2-thienyl: CC(N=[N+]=[N-])c1cccs1, [CH3] + [N-]=[N+]=N[CH]c1cccs1, 71.8
- ethynyl: C#CC(C)N=[N+]=[N-], C#C[CH]N=[N+]=[N-] + [CH3], 72.2
- isopropenyl: C=C(C)C(C)N=[N+]=[N-], C=C(C)[CH]N=[N+]=[N-] + [CH3], 72.3
- cyclopropyl: CC(N=[N+]=[N-])C1CC1, [CH3] + [N-]=[N+]=N[CH]C1CC1, 81.1
- isopropyl: CC(C)C(C)N=[N+]=[N-], CC(C)[CH]N=[N+]=[N-] + [CH3], 82.1
- 2-oxopropyl: CC(=O)CC(C)N=[N+]=[N-], CC(=O)C[CH]N=[N+]=[N-] + [CH3], 82.8
- 2-hydroxyethyl: CC(CCO)N=[N+]=[N-], [CH3] + [N-]=[N+]=N[CH]CCO, 82.9
- methoxy: COC(C)N=[N+]=[N-], CO[CH]N=[N+]=[N-] + [CH3], 84.9

Proton affinity

substituent: molecule, product, proton affinity (kcal/mol)
- cyano: CC(=O)CCPC#N, CC(=O)CC[PH2+]C#N, 202.9
- formyl: CC(=O)CCPC=O, CC(=O)CC[PH2+]C=O, 211.2
- carboxy: CC(=O)CCPC(=O)O, CC(=O)CC[PH2+]C(=O)O, 211.6
- H: CC(=O)CCP, CC(=O)CC[PH3+], 216.1
- 4-methylphenyl: CC(=O)CCPc1ccc(C)cc1, CC(=O)CC[PH2+]c1ccc(C)cc1, 229.9
- phenoxy: CC(=O)CCPOc1ccccc1, CC(=O)CC[PH2+]Oc1ccccc1, 230.5